## Electron affinities of radicals (computed, isolated molecules, 298.15 K, ±1.9 kJ/mol)

radical: anion | electron affinity (kJ/mol)
- NC1C[C](O)C(=O)O1: NC1C[C-](O)C(=O)O1 | 124.6
- [NH]CC1CC(Br)C(=O)O1: [NH-]CC1CC(Br)C(=O)O1 | 147.2
- NC1C[CH]C(=O)O1: NC1C[CH-]C(=O)O1 | 174.0
- NC1C[C](S)C(=O)O1: NC1C[C-](S)C(=O)O1 | 176.5
- NC1C[C](c2ccccc2)C(=O)O1: NC1C[C-](c2ccccc2)C(=O)O1 | 202.6
- NCC1C[C](Br)C(=O)O1: NCC1C[C-](Br)C(=O)O1 | 204.4
- NC1CC([S])C(=O)O1: NC1CC([S-])C(=O)O1 | 262.5
- NC1CC([O])C(=O)O1: NC1CC([O-])C(=O)O1 | 272.9